Calculated electron affinities of radicals (isolated molecules, 298.15 K, ±0.6 kcal/mol)

{"radical": "CC(C)c1cccc(S(=O)(=O)N[CH]C(N)=O)c1", "anion": "CC(C)c1cccc(S(=O)(=O)N[CH-]C(N)=O)c1", "electron_affinity_kcal_per_mol": 46.1}
{"radical": "CC(C)c1cccc(S(=O)(=O)N[CH]C#N)c1", "anion": "CC(C)c1cccc(S(=O)(=O)N[CH-]C#N)c1", "electron_affinity_kcal_per_mol": 49.4}
{"radical": "CC(C)c1cccc(S(=O)(=O)N[CH]C(=O)O)c1", "anion": "CC(C)c1cccc(S(=O)(=O)N[CH-]C(=O)O)c1", "electron_affinity_kcal_per_mol": 51.4}
{"radical": "CC(C)c1cccc(S(=O)(=O)N[CH]S(C)(=O)=O)c1", "anion": "CC(C)c1cccc(S(=O)(=O)N[CH-]S(C)(=O)=O)c1", "electron_affinity_kcal_per_mol": 57.3}
{"radical": "[CH2]S(=O)(=O)CNS(=O)(=O)c1cccc(C(C)C)c1", "anion": "[CH2-]S(=O)(=O)CNS(=O)(=O)c1cccc(C(C)C)c1", "electron_affinity_kcal_per_mol": 64.6}
{"radical": "CC(C)CNS(=O)(=O)c1cccc([S])c1", "anion": "CC(C)CNS(=O)(=O)c1cccc([S-])c1", "electron_affinity_kcal_per_mol": 66.9}
{"radical": "CC(C)c1cccc(S(=O)(=O)[N]CCN)c1", "anion": "CC(C)c1cccc(S(=O)(=O)[N-]CCN)c1", "electron_affinity_kcal_per_mol": 74.6}
{"radical": "CC(C)C[N]S(=O)(=O)c1cccc(S)c1", "anion": "CC(C)C[N-]S(=O)(=O)c1cccc(S)c1", "electron_affinity_kcal_per_mol": 76.5}
{"radical": "CCC[N]S(=O)(=O)c1cccc(C(=O)OC)c1", "anion": "CCC[N-]S(=O)(=O)c1cccc(C(=O)OC)c1", "electron_affinity_kcal_per_mol": 76.9}
{"radical": "CCC[N]S(=O)(=O)c1cccc(Br)c1", "anion": "CCC[N-]S(=O)(=O)c1cccc(Br)c1", "electron_affinity_kcal_per_mol": 78.0}
{"radical": "CCC[N]S(=O)(=O)c1cccc(C#N)c1", "anion": "CCC[N-]S(=O)(=O)c1cccc(C#N)c1", "electron_affinity_kcal_per_mol": 80.1}
{"radical": "CC(C)c1cccc(S(=O)(=O)[N]CC(N)=O)c1", "anion": "CC(C)c1cccc(S(=O)(=O)[N-]CC(N)=O)c1", "electron_affinity_kcal_per_mol": 82.6}
{"radical": "CC(C)c1cccc(S(=O)(=O)[N]CF)c1", "anion": "CC(C)c1cccc(S(=O)(=O)[N-]CF)c1", "electron_affinity_kcal_per_mol": 83.0}
{"radical": "CC(C)c1cccc(S(=O)(=O)NCC([NH])=O)c1", "anion": "CC(C)c1cccc(S(=O)(=O)NCC([NH-])=O)c1", "electron_affinity_kcal_per_mol": 83.7}
{"radical": "CC(C)c1cccc(S(=O)(=O)[N]CC(F)(F)F)c1", "anion": "CC(C)c1cccc(S(=O)(=O)[N-]CC(F)(F)F)c1", "electron_affinity_kcal_per_mol": 84.8}
{"radical": "CC(C)c1cccc(S(=O)(=O)[N]CC#N)c1", "anion": "CC(C)c1cccc(S(=O)(=O)[N-]CC#N)c1", "electron_affinity_kcal_per_mol": 85.5}
{"radical": "CC(C)c1cccc(S(=O)(=O)[N]CS(C)(=O)=O)c1", "anion": "CC(C)c1cccc(S(=O)(=O)[N-]CS(C)(=O)=O)c1", "electron_affinity_kcal_per_mol": 89.5}
{"radical": "CC(C)c1cccc(S(=O)(=O)[N]CC(=O)O)c1", "anion": "CC(C)c1cccc(S(=O)(=O)[N-]CC(=O)O)c1", "electron_affinity_kcal_per_mol": 91.0}